## Geometry (computed, gas phase, Å, at the energy minimum)

### CC(=O)OCN(C)/C=C/F, C6H10FNO2

Rotational constants (GHz): 2.380, 0.660, 0.603

20
C6H10FNO2
H -0.2246 1.6303 0.7308
H -0.8199 0.4414 -2.9493
C -1.0266 -0.8608 1.5475
O 0.4346 -0.8280 -1.0396
C 0.2467 0.2841 -3.0955
C 0.4110 1.0801 1.4335
H 0.9428 -2.0826 0.4463
H 2.0108 -0.6499 0.2907
H 0.3705 -0.6549 -3.6300
H 0.6719 1.1018 -3.6657
C -2.0718 -0.1538 1.9736
N 0.2496 -0.3548 1.3114
F -3.2321 -0.7898 2.2470
C 0.9247 0.2002 -1.7611
H 0.1490 1.3814 2.4470
H -2.1151 0.9057 2.1613
H 1.4459 1.3403 1.2359
C 0.9868 -1.0085 0.2935
H -1.1440 -1.9251 1.3947
O 1.7898 0.9428 -1.3722

### CC(=O)OCN(C)/C=C/c1ccc(N)cc1, C12H16N2O2

Rotational constants (GHz): 0.988, 0.239, 0.206

32
C12H16N2O2
C -0.6506 0.9279 0.4551
H 1.4784 -0.5445 -4.9742
C 0.7784 0.5201 3.9153
C 0.0054 0.3192 1.6172
C 1.2463 -0.7926 3.9035
H 1.4890 -2.5494 2.6931
H 0.4396 -1.5849 0.7077
O -0.5681 0.0228 -3.5160
C 0.3516 -0.9139 -3.2036
H -2.5611 0.3089 -3.5394
H -2.2591 2.6751 -0.9914
C -1.8172 2.1679 -1.8470
H -2.3883 2.4246 -2.7359
N -1.8797 0.7364 -1.6452
H -0.6783 2.0097 0.4336
H -0.1926 2.0794 2.8253
H 1.6529 -0.9053 5.8869
C -1.8417 -0.0603 -2.8155
C 0.5019 -0.9900 1.6095
C -1.2196 0.2183 -0.5323
H 2.3463 -1.4422 -3.6995
O 0.1465 -1.8395 -2.4601
C 1.6476 -0.6395 -3.9044
H -2.0276 -1.1002 -2.5665
N 1.9149 -1.3278 5.0116
H 1.8642 -2.3314 5.0702
C 1.1049 -1.5378 2.7305
H 0.8932 1.1214 4.8082
H 2.0520 0.3056 -3.5469
H -1.2101 -0.8627 -0.5094
C 0.1704 1.0599 2.7898
H -0.7895 2.5247 -1.9701

### CC(=O)OCN(C)/C=C\c1ccc(N)cc1, C12H16N2O2

Rotational constants (GHz): 1.700, 0.197, 0.188

32
C12H16N2O2
C 3.8631 0.7939 -1.6616
H -5.5787 -0.7022 2.7653
H 2.8768 -1.3543 -0.9847
H -3.8650 0.9640 3.1132
N -5.1500 -1.0320 1.9166
C 0.3721 0.2451 1.4176
H -0.9801 -1.8256 0.2418
C -3.7852 -0.7473 1.8179
N 0.9905 -0.5270 -0.8434
C -1.6112 -1.2002 0.8588
C -1.8931 0.6635 2.3280
C -1.0516 -0.0915 1.5047
H -3.3573 -2.3880 0.5007
C 2.1349 -0.8654 -1.6074
H 3.6345 2.7560 -2.4401
H 4.5630 1.6779 -3.4699
C 4.3842 1.9670 -2.4370
H -5.3821 -1.9962 1.7446
H -0.9844 0.1559 -1.0503
C -2.9510 -1.5233 1.0105
H -0.2516 -0.5014 -2.5144
H -1.4853 1.5149 2.8580
C -3.2362 0.3526 2.4785
H 0.2113 1.1113 -1.9398
C 1.2557 0.0093 0.4315
O 4.3522 0.3617 -0.6489
O 2.7643 0.2848 -2.2509
H 1.8414 -1.4948 -2.4425
C -0.0674 0.1022 -1.6266
H 5.2989 2.3254 -1.9794
H 0.7883 0.7293 2.2923
H 2.2989 0.2344 0.6169

### CC(=O)OCN(C)/C=C/c1ccco1, C10H13NO3

Rotational constants (GHz): 1.590, 0.275, 0.262

27
C10H13NO3
H -1.8800 0.2831 -2.6302
C -0.2545 2.1007 3.2750
O 1.6250 1.6338 2.1673
H -0.2355 -3.7930 -0.5083
H 0.7787 -4.3093 -1.8454
H 1.6186 -0.0252 -2.2535
H -0.9852 -4.5376 -1.9451
C 0.2637 1.6780 2.0869
H 0.8348 2.6717 5.1651
C -0.3610 1.2880 0.8463
C 0.3388 0.8670 -0.2227
H -2.1025 -0.2017 -0.9439
N -0.1874 0.5419 -1.4593
O -1.1761 -2.2231 -3.0209
H 1.4162 0.7842 -0.1603
C 1.9647 2.0339 3.4257
H -1.2993 2.2276 3.4966
C -0.1922 -3.8893 -1.5910
H 0.1822 -0.3526 -3.2765
C 0.5777 -0.3334 -2.2664
H -1.4386 1.3563 0.8231
O 0.6201 -1.6978 -1.7649
C 0.8578 2.3312 4.1455
C -0.3332 -2.5353 -2.2187
H -2.0202 1.5186 -1.3636
H 3.0159 2.0508 3.6438
C -1.6284 0.5314 -1.6045

### CC(=O)OCN(C)/C=C\c1ccco1, C10H13NO3

Rotational constants (GHz): 1.283, 0.385, 0.341

27
C10H13NO3
N 0.2231 1.3109 0.6660
C 0.1972 1.7062 -0.6527
C 0.7598 1.1576 -1.7493
O 0.8186 -1.2286 -1.3237
C 1.1023 0.2624 1.1506
H -0.3388 2.6380 -0.7917
H -3.4111 -1.2100 0.6572
C -3.5090 -0.7760 1.6512
C -2.2233 -0.0910 2.0034
H 3.3077 -2.6116 -2.9274
O -2.0751 1.0469 1.2970
C 2.4695 -0.5369 -2.6534
C 1.3951 -0.1375 -1.9163
C -0.8267 1.7628 1.4968
H 3.1125 0.1093 -3.2243
H -0.5427 1.6692 2.5404
H 1.2961 0.4397 2.2058
C 1.5544 -2.3153 -1.6813
H 0.7085 1.7609 -2.6445
H 2.0400 0.3132 0.6012
H 0.6799 -0.7335 1.0364
O -1.4143 -0.4950 2.7993
H -3.7102 -1.5597 2.3723
H -4.3241 -0.0583 1.6213
H 1.2240 -3.2568 -1.2839
H -1.0881 2.7871 1.2455
C 2.5746 -1.9539 -2.4958

### CC(C)/C=C/N(C)CBr, C7H14BrN

Rotational constants (GHz): 2.067, 0.429, 0.388

23
C7H14BrN
N -1.1915 0.8051 -1.4665
Br -3.5798 -0.8394 -1.5042
H 0.8388 -0.6590 2.9010
H 2.6600 0.6544 1.6014
C 2.7200 -0.1997 0.9243
C -2.0893 0.2495 -2.3715
H 0.0700 0.9006 0.9499
H -2.6383 1.0038 -2.9196
H 1.6906 -2.1598 2.5390
C 1.3597 -0.8868 0.8143
H -0.0231 -0.9159 -1.5212
H -0.8611 2.4892 -0.2900
H 3.4716 -0.8853 1.3166
H -2.3470 2.5107 -1.2490
C -1.6932 1.8861 -0.6455
H 1.4448 -1.7098 0.0992
C 0.9423 -1.4600 2.1667
H 3.0553 0.1636 -0.0460
H -1.6159 -0.4740 -3.0226
H -2.2560 1.5076 0.2127
C 0.3215 0.0674 0.3029
C -0.2666 -0.0703 -0.8886
H -0.0128 -1.9780 2.0966